## Bond lengths and angles (computed, gas phase, atoms numbered as in the SMILES, hydrogens last)

### N#C[C@H](CCCO)[C@H]1CO1

| bond | length (Å) |
| --- | --- |
| N1#C2 | 1.156 |
| C2-C3 | 1.465 |
| C3-C4 | 1.538 |
| C4-C5 | 1.525 |
| C5-C6 | 1.519 |
| C6-O7 | 1.422 |
| C3-C8 | 1.511 |
| C8-C9 | 1.460 |
| C9-O10 | 1.435 |
| O10-C8 | 1.422 |

| angle | value (degrees) |
| --- | --- |
| N1-C2-C3 | 177.9 |
| C2-C3-C4 | 110.5 |
| C2-C3-C8 | 111.8 |
| C4-C3-C8 | 109.9 |
| C3-C4-C5 | 115.4 |
| C4-C5-C6 | 115.0 |
| C5-C6-O7 | 113.5 |
| C3-C8-C9 | 123.9 |
| C3-C8-O10 | 116.2 |
| C9-C8-O10 | 59.7 |
| C8-C9-O10 | 58.9 |
| C9-O10-C8 | 61.4 |

### N#C[C@H](CCCO)[C@@H]1CO1

| bond | length (Å) |
| --- | --- |
| N1#C2 | 1.156 |
| C2-C3 | 1.467 |
| C3-C4 | 1.538 |
| C4-C5 | 1.527 |
| C5-C6 | 1.521 |
| C6-O7 | 1.418 |
| C3-C8 | 1.513 |
| C8-C9 | 1.459 |
| C9-O10 | 1.437 |
| O10-C8 | 1.431 |

| angle | value (degrees) |
| --- | --- |
| N1-C2-C3 | 178.6 |
| C2-C3-C4 | 109.7 |
| C2-C3-C8 | 108.2 |
| C4-C3-C8 | 112.7 |
| C3-C4-C5 | 114.6 |
| C4-C5-C6 | 115.3 |
| C5-C6-O7 | 113.9 |
| C3-C8-C9 | 120.9 |
| C3-C8-O10 | 116.0 |
| C9-C8-O10 | 59.6 |
| C8-C9-O10 | 59.2 |
| C9-O10-C8 | 61.1 |

### N#C[C@H](CCCl)C(F)F

| bond | length (Å) |
| --- | --- |
| N1#C2 | 1.156 |
| C2-C3 | 1.465 |
| C3-C4 | 1.532 |
| C4-C5 | 1.514 |
| C5-Cl6 | 1.786 |
| C3-C7 | 1.520 |
| C7-F8 | 1.355 |
| C7-F9 | 1.350 |

| angle | value (degrees) |
| --- | --- |
| N1-C2-C3 | 176.8 |
| C2-C3-C4 | 110.5 |
| C2-C3-C7 | 109.4 |
| C4-C3-C7 | 111.2 |
| C3-C4-C5 | 113.1 |
| C4-C5-Cl6 | 111.1 |
| C3-C7-F8 | 108.8 |
| C3-C7-F9 | 109.9 |
| F8-C7-F9 | 107.5 |